Bonds broken and formed, computed (isolated molecules, 298.15 K, bond dissociation enthalpies in kJ/mol, ±2 kJ/mol)

C#Cc1ccc(NC(C)=O)[nH]1 + bromine (BrBr) → bromoacetylene (C#CBr) + CC(=O)Nc1ccc(Br)[nH]1
Broken: C-C in C#Cc1ccc(NC(C)=O)[nH]1 620.8, Br-Br in bromine (BrBr) 192.5
Formed: C-Br in bromoacetylene (C#CBr) 398.6, C-Br in CC(=O)Nc1ccc(Br)[nH]1 364.2
ΔH = 813.3 - 762.8 = 50.5 kJ/mol